A relaxed molecule, calculated positions (Å). Atoms in the order of the SMILES, hydrogens last

Positions:
C1 -2.569 -0.890 -1.371
C2 -1.269 -0.977 -0.636
O3 -0.503 -1.898 -0.643
O4 -1.043 0.163 0.076
C5 0.151 0.156 0.809
C6 0.683 1.480 1.198
C7 1.367 0.687 0.113
N8 2.640 0.049 0.430
O9 3.445 -0.064 -0.480
O10 2.810 -0.330 1.581
H11 -2.729 -1.807 -1.925
H12 -2.550 -0.040 -2.049
H13 -3.380 -0.732 -0.663
H14 0.297 -0.688 1.466
H15 1.195 1.539 2.145
H16 0.148 2.356 0.865
H17 1.309 0.993 -0.917

Bonds of each atom but hydrogen, with their lengths:
C1: C2 1.496, H11 1.083, H12 1.087, H13 1.088
C2: C1 1.496, O3 1.198, O4 1.363
O3: C2 1.198
O4: C2 1.363, C5 1.401
C5: O4 1.401, C6 1.479, C7 1.498, H14 1.079
C6: C5 1.479, C7 1.508, H15 1.078, H16 1.079
C7: C5 1.498, C6 1.508, N8 1.459, H17 1.076
N8: C7 1.459, O9 1.220, O10 1.224
O9: N8 1.220
O10: N8 1.224

Double bonds: C2=O3, N8=O9

SMILES: CC(=O)O[C@@H]1C[C@H]1[N+](=O)[O-]